**Computed bond lengths and angles (isolated molecules, atoms numbered as in the SMILES, hydrogens last)**

Cc1cccc(C(=O)c2nn[nH]n2)c1:

bond: length (Å)
C1-C2: 1.502
C2:C3: 1.397
C3:C4: 1.389
C4:C5: 1.390
C5:C6: 1.395
C6-C7: 1.486
C7=O8: 1.213
C7-C9: 1.497
C9:N10: 1.356
N10:N11: 1.306
N11:N12: 1.321
N12:N13: 1.315
C6:C14: 1.398
C14:C2: 1.389
N13:C9: 1.330

angle: value (degrees)
C1-C2-C3: 120.9
C1-C2-C14: 120.8
C3-C2-C14: 118.3
C2-C3-C4: 121.0
C3-C4-C5: 120.4
C4-C5-C6: 119.3
C5-C6-C7: 123.3
C5-C6-C14: 119.9
C7-C6-C14: 116.8
C6-C7-O8: 122.1
C6-C7-C9: 120.0
O8-C7-C9: 117.9
C7-C9-N10: 126.3
C7-C9-N13: 121.4

Cc1cccc([C@H](C)[C@H]2[C@@H](Cl)CC[C@H]2S(N)(=O)=O)c1NN:

bond: length (Å)
C1-C2: 1.501
C2:C3: 1.389
C3:C4: 1.391
C4:C5: 1.384
C5:C6: 1.398
C6-C7: 1.515
C7-C8: 1.532
C7-C9: 1.532
C9-C10: 1.558
C10-Cl11: 1.794
C10-C12: 1.533
C12-C13: 1.526
C13-C14: 1.532
C14-S15: 1.811
S15-N16: 1.632
S15=O17: 1.436
S15=O18: 1.431
C6:C19: 1.402
C19-N20: 1.421
N20-N21: 1.440
C19:C2: 1.407
C14-C9: 1.546

angle: value (degrees)
C1-C2-C3: 120.4
C1-C2-C19: 120.6
C3-C2-C19: 119.0
C2-C3-C4: 121.0
C3-C4-C5: 119.5
C4-C5-C6: 121.3
C5-C6-C7: 119.4
C5-C6-C19: 118.5
C7-C6-C19: 122.1
C6-C7-C8: 110.0
C6-C7-C9: 112.2
C8-C7-C9: 109.9
C7-C9-C10: 116.3
C7-C9-C14: 120.7

Cc1cccc([C@H](C)[C@@H]2[C@@H](Cl)CC[C@H]2S(N)(=O)=O)c1NN:

bond: length (Å)
C1-C2: 1.501
C2:C3: 1.392
C3:C4: 1.388
C4:C5: 1.389
C5:C6: 1.395
C6-C7: 1.516
C7-C8: 1.526
C7-C9: 1.542
C9-C10: 1.534
C10-Cl11: 1.792
C10-C12: 1.517
C12-C13: 1.529
C13-C14: 1.543
C14-S15: 1.799
S15-N16: 1.617
S15=O17: 1.427
S15=O18: 1.432
C6:C19: 1.406
C19-N20: 1.422
N20-N21: 1.444
C19:C2: 1.403
C14-C9: 1.542

angle: value (degrees)
C1-C2-C3: 120.3
C1-C2-C19: 120.8
C3-C2-C19: 118.8
C2-C3-C4: 121.0
C3-C4-C5: 119.7
C4-C5-C6: 121.1
C5-C6-C7: 121.0
C5-C6-C19: 118.5
C7-C6-C19: 120.4
C6-C7-C8: 113.3
C6-C7-C9: 109.4
C8-C7-C9: 112.9
C7-C9-C10: 113.5
C7-C9-C14: 115.8

Cc1cccc([C@H](C)c2cc(C(F)(F)F)c3nnsc3c2S)n1:

bond: length (Å)
C1-C2: 1.498
C2:C3: 1.392
C3:C4: 1.387
C4:C5: 1.387
C5:C6: 1.393
C6-C7: 1.517
C7-C8: 1.526
C7-C9: 1.519
C9:C10: 1.413
C10:C11: 1.375
C11-C12: 1.502
C12-F13: 1.335
C12-F14: 1.340
C12-F15: 1.334
C11:C16: 1.404
C16:N17: 1.380
N17:N18: 1.272
N18:S19: 1.710
S19:C20: 1.706
C20:C21: 1.407
C21-S22: 1.763
C6:N23: 1.339
N23:C2: 1.339
C21:C9: 1.394
C20:C16: 1.398

angle: value (degrees)
C1-C2-C3: 122.1
C1-C2-N23: 116.2
C3-C2-N23: 121.7
C2-C3-C4: 118.9
C3-C4-C5: 119.2
C4-C5-C6: 118.6
C5-C6-C7: 122.7
C5-C6-N23: 122.0
C7-C6-N23: 115.2
C6-C7-C8: 113.6
C6-C7-C9: 109.0
C8-C7-C9: 113.3
C7-C9-C10: 119.5
C7-C9-C21: 121.1

Cc1cccc([C@H](/C=N\O)Cc2cncc3cnccc23)c1:

bond: length (Å)
C1-C2: 1.503
C2:C3: 1.393
C3:C4: 1.391
C4:C5: 1.389
C5:C6: 1.396
C6-C7: 1.511
C7-C8: 1.503
C8=N9: 1.276
N9-O10: 1.404
C7-C11: 1.548
C11-C12: 1.499
C12:C13: 1.373
C13:N14: 1.361
N14:C15: 1.311
C15:C16: 1.416
C16:C17: 1.415
C17:N18: 1.313
N18:C19: 1.361
C19:C20: 1.371
C20:C21: 1.414
C6:C22: 1.392
C22:C2: 1.395
C21:C12: 1.421
C21:C16: 1.408

angle: value (degrees)
C1-C2-C3: 121.1
C1-C2-C22: 120.5
C3-C2-C22: 118.4
C2-C3-C4: 120.6
C3-C4-C5: 120.3
C4-C5-C6: 120.1
C5-C6-C7: 121.4
C5-C6-C22: 118.8
C7-C6-C22: 119.7
C6-C7-C8: 110.4
C6-C7-C11: 111.9
C8-C7-C11: 109.6
C7-C8-N9: 127.6
C8-N9-O10: 111.8